Computed conformers (gas phase, atoms numbered as in the SMILES, hydrogens last, ±0.1 kcal/mol)

**N[C@H]1C[C@@H]2CCCCO[C@H]2[C@H]1C=O**

{"conformer": "1", "shape": "H14-N1-C2-C3 66°; C10-C11-C12-O13 142°; hydrogen bond N1-H···O13 2.20 Å", "energy_above_the_lowest_kcal_per_mol": 0.00}
{"conformer": "2", "shape": "H14-N1-C2-C3 -50°; C10-C11-C12-O13 96°", "energy_above_the_lowest_kcal_per_mol": 0.13}
{"conformer": "3", "shape": "H14-N1-C2-C3 175°; C10-C11-C12-O13 98°", "energy_above_the_lowest_kcal_per_mol": 0.36}
{"conformer": "4", "shape": "H14-N1-C2-C3 -178°; C10-C11-C12-O13 143°", "energy_above_the_lowest_kcal_per_mol": 0.89}
{"conformer": "5", "shape": "H14-N1-C2-C3 61°; C10-C11-C12-O13 -120°", "energy_above_the_lowest_kcal_per_mol": 1.68}

**CCN1C[C@H](Br)CC1=O**

{"conformer": "1", "shape": "C1-C2-N3-C4 73°", "energy_above_the_lowest_kcal_per_mol": 0.00}
{"conformer": "2", "shape": "C1-C2-N3-C4 80°", "energy_above_the_lowest_kcal_per_mol": 0.01}
{"conformer": "3", "shape": "C1-C2-N3-C4 -77°", "energy_above_the_lowest_kcal_per_mol": 0.21}

**Cc1nnc(CCCC[C@H]2CCCC[C@H]3CNCN[C@H]3C2)c(Br)n1**

{"conformer": "1", "shape": "N4-C5-C6-C7 110°; C5-C6-C7-C8 -70°; C6-C7-C8-C9 67°; C7-C8-C9-C10 51°; C8-C9-C10-C11 65°", "energy_above_the_lowest_kcal_per_mol": 0.00}
{"conformer": "2", "shape": "N4-C5-C6-C7 26°; C5-C6-C7-C8 57°; C6-C7-C8-C9 62°; C7-C8-C9-C10 -81°; C8-C9-C10-C11 179°", "energy_above_the_lowest_kcal_per_mol": 1.23}
{"conformer": "3", "shape": "N4-C5-C6-C7 -96°; C5-C6-C7-C8 -171°; C6-C7-C8-C9 -176°; C7-C8-C9-C10 -52°; C8-C9-C10-C11 177°", "energy_above_the_lowest_kcal_per_mol": 1.80}
{"conformer": "4", "shape": "N4-C5-C6-C7 -101°; C5-C6-C7-C8 62°; C6-C7-C8-C9 -176°; C7-C8-C9-C10 -58°; C8-C9-C10-C11 177°", "energy_above_the_lowest_kcal_per_mol": 3.03}
{"conformer": "5", "shape": "N4-C5-C6-C7 -98°; C5-C6-C7-C8 63°; C6-C7-C8-C9 58°; C7-C8-C9-C10 53°; C8-C9-C10-C11 58°", "energy_above_the_lowest_kcal_per_mol": 3.19}

**Cc1nnc(CCCC[C@H]2CCCC[C@@H]3CNCN[C@@H]3C2)c(Br)n1**

{"conformer": "1", "shape": "N4-C5-C6-C7 53°; C5-C6-C7-C8 57°; C6-C7-C8-C9 61°; C7-C8-C9-C10 175°; C8-C9-C10-C11 58°", "energy_above_the_lowest_kcal_per_mol": 0.00}
{"conformer": "2", "shape": "N4-C5-C6-C7 100°; C5-C6-C7-C8 -57°; C6-C7-C8-C9 -173°; C7-C8-C9-C10 -170°; C8-C9-C10-C11 -64°", "energy_above_the_lowest_kcal_per_mol": 0.19}
{"conformer": "3", "shape": "N4-C5-C6-C7 3°; C5-C6-C7-C8 179°; C6-C7-C8-C9 -178°; C7-C8-C9-C10 -175°; C8-C9-C10-C11 -66°", "energy_above_the_lowest_kcal_per_mol": 0.90}
{"conformer": "4", "shape": "N4-C5-C6-C7 -98°; C5-C6-C7-C8 -176°; C6-C7-C8-C9 -65°; C7-C8-C9-C10 -171°; C8-C9-C10-C11 176°", "energy_above_the_lowest_kcal_per_mol": 1.34}
{"conformer": "5", "shape": "N4-C5-C6-C7 9°; C5-C6-C7-C8 71°; C6-C7-C8-C9 178°; C7-C8-C9-C10 179°; C8-C9-C10-C11 70°", "energy_above_the_lowest_kcal_per_mol": 1.54}

**CC(C)(C)NN(c1cccc(N)c1)[C@H](O)[Si](C)(C)C**

{"conformer": "1", "shape": "C1-C2-N5-N6 -176°; C2-N5-N6-C7 107°; N5-N6-C7-C8 -122°; C10-C11-N12-H33 28°; N5-N6-C14-O15 -54°", "energy_above_the_lowest_kcal_per_mol": 0.00}
{"conformer": "2", "shape": "C1-C2-N5-N6 56°; C2-N5-N6-C7 -96°; N5-N6-C7-C8 -55°; C10-C11-N12-H33 -27°; N5-N6-C14-O15 -58°", "energy_above_the_lowest_kcal_per_mol": 1.20}
{"conformer": "3", "shape": "C1-C2-N5-N6 176°; C2-N5-N6-C7 -95°; N5-N6-C7-C8 -54°; C10-C11-N12-H33 27°; N5-N6-C14-O15 -59°", "energy_above_the_lowest_kcal_per_mol": 1.23}
{"conformer": "4", "shape": "C1-C2-N5-N6 -65°; C2-N5-N6-C7 -95°; N5-N6-C7-C8 127°; C10-C11-N12-H33 156°; N5-N6-C14-O15 -58°", "energy_above_the_lowest_kcal_per_mol": 1.40}
{"conformer": "5", "shape": "C1-C2-N5-N6 174°; C2-N5-N6-C7 -101°; N5-N6-C7-C8 -172°; C10-C11-N12-H33 -154°; N5-N6-C14-O15 -141°", "energy_above_the_lowest_kcal_per_mol": 2.37}

**COc1ccc(C(CCO)(OC)OC)cc1**

{"conformer": "1", "shape": "C1-O2-C3-C4 178°; C5-C6-C7-C8 -91°; C6-C7-C8-C9 -59°; C7-C8-C9-O10 -68°; C8-C9-O10-H26 37°; hydrogen bond O10-H···O11 1.94 Å", "energy_above_the_lowest_kcal_per_mol": 0.00}
{"conformer": "2", "shape": "C1-O2-C3-C4 -179°; C5-C6-C7-C8 112°; C6-C7-C8-C9 -62°; C7-C8-C9-O10 -177°; C8-C9-O10-H26 -177°", "energy_above_the_lowest_kcal_per_mol": 1.40}
{"conformer": "3", "shape": "C1-O2-C3-C4 178°; C5-C6-C7-C8 -85°; C6-C7-C8-C9 -52°; C7-C8-C9-O10 85°; C8-C9-O10-H26 -66°", "energy_above_the_lowest_kcal_per_mol": 1.58}
{"conformer": "4", "shape": "C1-O2-C3-C4 -180°; C5-C6-C7-C8 67°; C6-C7-C8-C9 -147°; C7-C8-C9-O10 74°; C8-C9-O10-H26 -60°; hydrogen bond O10-H···O11 2.00 Å", "energy_above_the_lowest_kcal_per_mol": 1.61}
{"conformer": "5", "shape": "C1-O2-C3-C4 -179°; C5-C6-C7-C8 -110°; C6-C7-C8-C9 -147°; C7-C8-C9-O10 74°; C8-C9-O10-H26 -60°; hydrogen bond O10-H···O11 2.00 Å", "energy_above_the_lowest_kcal_per_mol": 1.78}